# Computed proton affinities (isolated molecules, 298.15 K, machine-learned potential, ±0.4 kcal/mol)

## ClCOCBr

| ion formed | atom | proton affinity (kcal/mol) |
| --- | --- | --- |
| ClC[OH+]CBr | O | 170.8 |

## ClCOCCl

| ion formed | atom | proton affinity (kcal/mol) |
| --- | --- | --- |
| ClC[OH+]CCl | O | 170.3 |